# Computed enthalpies of isomers (gas phase, 298.15 K)

## C5H6F3P (±0.4 kcal/mol)

isomer,relative enthalpy (kcal/mol)
CC#C[P@H]CC(F)(F)F,0.0
C#CC[P@H]CC(F)(F)F,5.1

## C6H5F3N2O2S (±0.6 kcal/mol)

isomer,relative enthalpy (kcal/mol)
CS(=O)(=O)c1ncc(C(F)(F)F)cn1,0.0
FC(F)(F)ONC(=S)Nc1ccco1,28.0
CS(=O)(=O)c1cnc(C(F)(F)F)cn1,1.5
C[S@](=O)c1nccc(OC(F)(F)F)n1,3.6

## C6H10O2Si (±0.19 kcal/mol)

isomer,relative enthalpy (kcal/mol)
C=C([SiH3])CO/C=C\C=O,2.8
C=C([SiH3])CO/C=C/C=O,0.0

## C8H15BNO4P (±0.2 kcal/mol)

isomer,relative enthalpy (kcal/mol)
CP(C)[C@]1(C=O)CN(B(O)O)C[C@H]1C=O,0.8
CP(C)[C@]1(C=O)CN(B(O)O)C[C@@H]1C=O,0.0

## C13H17NO2 (±0.3 kcal/mol)

isomer,relative enthalpy (kcal/mol)
C=C(CO/C=C/CN)c1ccc(OC)cc1,1.1
C=C(CO/C=C\CN)c1ccc(OC)cc1,0.0

## C12H23ClN2O5S (±0.3 kcal/mol)

isomer,relative enthalpy (kcal/mol)
CN(C)[C@H]1C[C@H](C(=O)O)C[C@@H](Cl)[C@@]1(N(C)CO)S(C)(=O)=O,1.6
CN(C)[C@H]1C[C@@H](C(=O)O)C[C@H](Cl)[C@]1(N(C)CO)S(C)(=O)=O,0.0
CN(C)[C@H]1C[C@H](C(=O)O)C[C@H](Cl)[C@@]1(N(C)CO)S(C)(=O)=O,1.3
CN(C)[C@H]1C[C@H](C(=O)O)C[C@H](Cl)[C@]1(N(C)CO)S(C)(=O)=O,3.4

## C10H15F4NO (±0.7 kcal/mol)

isomer,relative enthalpy (kcal/mol)
C[C@H]1C[C@@H](C(F)F)[C@@H](CC(F)F)N(C=O)C1,0.0
N[C@H](C(F)F)[C@H]1CC[C@H]2[C@@H]1OC[C@H]2C(F)F,16.2

## C16H27N3 (±0.3 kcal/mol)

isomer,relative enthalpy (kcal/mol)
C(=N/[C@H]1C[C@H]2CCCN[C@H]21)/[C@@H]1CCN[C@H]2CCC[C@@H]12,2.9
C(=N/[C@H]1C[C@@H]2CCCN[C@H]21)/[C@@H]1CCN[C@H]2CCC[C@@H]12,8.7
C(=N/[C@H]1C[C@@H]2CCCN[C@@H]21)/[C@@H]1CCN[C@@H]2CCC[C@H]21,2.2
C(=N\[C@H]1C[C@H]2CCCN[C@H]21)/[C@@H]1CCN[C@@H]2CCC[C@H]21,0.0